# Conformers (calculated, isolated molecules, atoms numbered as in the SMILES, hydrogens last, ±0.004 eV)

## CCC(C[Si](C)(C)C)(OC)OC

{"conformer": "1", "shape": "C1-C2-C3-C4 -58°; C2-C3-C4-Si5 -56°; C3-C4-Si5-C6 79°; C2-C3-O9-C10 -179°; C2-C3-O11-C12 -57°", "delta_e_ev": 0.000}
{"conformer": "2", "shape": "C1-C2-C3-C4 65°; C2-C3-C4-Si5 -126°; C3-C4-Si5-C6 66°; C2-C3-O9-C10 177°; C2-C3-O11-C12 -57°", "delta_e_ev": 0.027}
{"conformer": "3", "shape": "C1-C2-C3-C4 60°; C2-C3-C4-Si5 133°; C3-C4-Si5-C6 174°; C2-C3-O9-C10 57°; C2-C3-O11-C12 -179°", "delta_e_ev": 0.054}
{"conformer": "4", "shape": "C1-C2-C3-C4 65°; C2-C3-C4-Si5 174°; C3-C4-Si5-C6 52°; C2-C3-O9-C10 -53°; C2-C3-O11-C12 -58°", "delta_e_ev": 0.101}
{"conformer": "5", "shape": "C1-C2-C3-C4 -153°; C2-C3-C4-Si5 -55°; C3-C4-Si5-C6 -48°; C2-C3-O9-C10 -178°; C2-C3-O11-C12 -57°", "delta_e_ev": 0.105}

## C[S@](=O)[C@H]1C(=O)OC[C@H]1C(N)=O

{"conformer": "1", "shape": "C1-S2-C4-C5 56°; C8-C9-C10-N11 40°; C9-C10-N11-H20 22°; hydrogen bond N11-H···O3 2.05 Å", "delta_e_ev": 0.000}
{"conformer": "2", "shape": "C1-S2-C4-C5 -50°; C8-C9-C10-N11 -165°; C9-C10-N11-H20 -175°; hydrogen bond N11-H···O3 1.92 Å", "delta_e_ev": 0.041}
{"conformer": "3", "shape": "C1-S2-C4-C5 -75°; C8-C9-C10-N11 158°; C9-C10-N11-H20 -179°; hydrogen bond N11-H···O3 1.84 Å", "delta_e_ev": 0.087}

## C[S@](=O)[C@@H]1C(=O)OC[C@@H]1C(N)=O

{"conformer": "1", "shape": "C1-S2-C4-C5 -72°; C8-C9-C10-N11 167°; C9-C10-N11-H20 173°; hydrogen bond N11-H···O3 2.03 Å", "delta_e_ev": 0.000}
{"conformer": "2", "shape": "C1-S2-C4-C5 -54°; C8-C9-C10-N11 -151°; C9-C10-N11-H20 29°; hydrogen bond N11-H···O3 1.87 Å", "delta_e_ev": 0.079}
{"conformer": "3", "shape": "C1-S2-C4-C5 -167°; C8-C9-C10-N11 -39°; C9-C10-N11-H20 -29°; hydrogen bond N11-H···O3 1.93 Å", "delta_e_ev": 0.125}